## Geometry and vibrations, computed (gas phase, Å, at the energy minimum)

### CCC(=O)/C=C\[C@@H](O)CCl, C7H11ClO2

Frequencies (harmonic, cm-1): 29, 70, 82, 119, 137, 184, 209, 231, 297, 326, 374, 394, 442, 556, 597, 618, 709, 745, 793, 819, 837, 901, 1001, 1009, 1036, 1067, 1088, 1095, 1108, 1158, 1172, 1246, 1273, 1286, 1318, 1360, 1385, 1423, 1428, 1461, 1464, 1497, 1502, 1509, 1665, 1734, 3026, 3028, 3057, 3063, 3100, 3136, 3138, 3156, 3173, 3178, 3710
Zero-point energy: 4.681 eV
Entropy at 298.15 K (vibrations below 60 cm^-1 counted as 60): 442.7 J/(mol K)
Rotational constants (GHz): 2.459, 0.474, 0.436

21
CCC(=O)/C=C\[C@@H](O)CCl
C 2.3552 2.4594 -0.8976
C 0.9803 2.3078 -0.2776
C 0.6147 0.8785 0.0369
O 1.3940 -0.0386 -0.1717
C -0.7312 0.6671 0.6135
C -1.3679 -0.5117 0.6518
C -0.8185 -1.8250 0.1468
O 0.2543 -2.2885 0.9421
C -1.8594 -2.9230 0.2097
Cl -3.2508 -2.5238 -0.8310
H 2.4152 1.9237 -1.8424
H 3.1217 2.0524 -0.2420
H 2.5751 3.5090 -1.0801
H 0.8990 2.8711 0.6568
H 0.1987 2.7117 -0.9270
H -1.2315 1.5484 0.9948
H -2.3639 -0.5339 1.0794
H -0.4989 -1.7002 -0.8924
H 0.9814 -1.6810 0.7489
H -2.2292 -3.0457 1.2240
H -1.4382 -3.8577 -0.1428

### CC/C=C/[C@@H](O)C(=O)OC, C7H12O3

Frequencies (harmonic, cm-1): 37, 50, 92, 118, 149, 158, 170, 215, 256, 315, 360, 367, 396, 410, 468, 628, 701, 760, 802, 847, 913, 933, 975, 1004, 1031, 1054, 1099, 1147, 1184, 1187, 1221, 1250, 1269, 1306, 1312, 1329, 1354, 1370, 1414, 1443, 1484, 1492, 1498, 1506, 1508, 1514, 1726, 1788, 3016, 3031, 3038, 3069, 3075, 3116, 3120, 3154, 3162, 3167, 3186, 3744
Zero-point energy: 5.052 eV
Entropy at 298.15 K (vibrations below 60 cm^-1 counted as 60): 447.5 J/(mol K)
Rotational constants (GHz): 2.043, 0.662, 0.577

22
CC/C=C/[C@@H](O)C(=O)OC
C 1.3975 -2.3974 1.9533
C 0.2612 -1.4422 2.3113
C 0.3845 -0.1376 1.5897
C -0.5198 0.3321 0.7340
C -0.3727 1.6424 0.0029
O 0.7561 2.3669 0.4046
C -0.2921 1.3887 -1.4926
O 0.6727 1.6791 -2.1563
O -1.3930 0.8140 -1.9711
C -1.3576 0.5338 -3.3781
H 2.3649 -1.9458 2.1719
H 1.3238 -3.3253 2.5184
H 1.3759 -2.6399 0.8917
H -0.7013 -1.9005 2.0799
H 0.2767 -1.2589 3.3883
H 1.2750 0.4529 1.7733
H -1.4281 -0.2217 0.5250
H -1.2721 2.2435 0.1744
H 1.3264 2.4298 -0.3718
H -1.2529 1.4577 -3.9401
H -2.3017 0.0517 -3.6011
H -0.5234 -0.1231 -3.6075

### CC/C=C\[C@@H](O)C(=O)OC, C7H12O3

Frequencies (harmonic, cm-1): 24, 48, 68, 108, 149, 170, 198, 230, 261, 301, 363, 369, 387, 460, 524, 573, 702, 735, 800, 812, 884, 935, 999, 1013, 1037, 1052, 1100, 1128, 1166, 1186, 1219, 1246, 1261, 1298, 1310, 1325, 1352, 1409, 1435, 1443, 1484, 1494, 1497, 1506, 1508, 1516, 1710, 1786, 3039, 3040, 3069, 3075, 3096, 3117, 3126, 3140, 3154, 3173, 3184, 3748
Zero-point energy: 5.055 eV
Entropy at 298.15 K (vibrations below 60 cm^-1 counted as 60): 446.7 J/(mol K)
Rotational constants (GHz): 1.611, 1.018, 0.679

22
CC/C=C\[C@@H](O)C(=O)OC
C -2.0534 1.5847 0.4465
C -0.6497 1.7608 1.0241
C -0.2276 0.5585 1.8092
C 0.7428 -0.3060 1.5073
C 1.6648 -0.2368 0.3184
O 2.9625 -0.6519 0.6683
C 1.1447 -1.1318 -0.7918
O 1.6747 -2.1714 -1.1004
O 0.0500 -0.6417 -1.3681
C -0.5021 -1.4697 -2.4015
H -2.0740 0.7447 -0.2459
H -2.7762 1.3880 1.2382
H -2.3719 2.4799 -0.0854
H -0.6407 2.6323 1.6826
H 0.0510 1.9638 0.2157
H -0.8011 0.3649 2.7100
H 0.9318 -1.1529 2.1559
H 1.7095 0.7797 -0.0729
H 3.0948 -1.5095 0.2457
H -0.7976 -2.4313 -1.9912
H 0.2309 -1.6244 -3.1882
H -1.3633 -0.9299 -2.7768